Computed tautomeric equilibria (isolated molecules, 298.15 K, ±0.6 kcal/mol)

| tautomer A | tautomer B | ΔH (A to B) (kcal/mol) | ΔG (A to B) (kcal/mol) |
| --- | --- | --- | --- |
| C=C(O)COC(O)=C(O)C(C)(C)C | CC(=O)COC(=O)C(O)C(C)(C)C | -39.7 | -40.1 |
| CC(=O)COC(O)=C(O)C(C)(C)C | CC(=O)COC(=O)C(O)C(C)(C)C | -27.3 | -27.5 |
| CC(=O)COC(O)C(=O)C(C)(C)C | CC(=O)COC(=O)C(O)C(C)(C)C | -13.2 | -13.0 |
| C=C(O)COC(=O)C(O)C(C)(C)C | CC(=O)COC(=O)C(O)C(C)(C)C | -9.8 | -10.7 |
| N=C1Cc2ccccc2O1 | Nc1cc2ccccc2o1 | -0.5 | -0.6 |
| C=C(O)OC1CCCC(=C(O)O)O1 | CC(=O)OC1CCCC(C(=O)O)O1 | -46.8 | -46.7 |
| CC(=O)OC1CCCC(=C(O)O)O1 | CC(=O)OC1CCCC(C(=O)O)O1 | -22.3 | -21.0 |
| C=C(O)OC1CCCC(C(=O)O)O1 | CC(=O)OC1CCCC(C(=O)O)O1 | -27.6 | -27.5 |
| CC(C)(C)c1cccc(C(=O)NC=[N+]([O-])O)c1 | CC(C)(C)c1cccc(C(=O)NC[N+](=O)[O-])c1 | -9.9 | -9.4 |
| CC(C)(C)c1cccc(C(O)=NC=[N+]([O-])O)c1 | CC(C)(C)c1cccc(C(=O)NC[N+](=O)[O-])c1 | -16.3 | -16.8 |
| CC(C)(C)c1cccc(C(O)=NC[N+](=O)[O-])c1 | CC(C)(C)c1cccc(C(=O)NC[N+](=O)[O-])c1 | -12.9 | -13.5 |
| OC1=C(Cc2ccccc2)CC(O)CC1 | O=C1CCC(O)CC1Cc1ccccc1 | -9.3 | -9.2 |
| OC1=CCC(O)CC1Cc1ccccc1 | O=C1CCC(O)CC1Cc1ccccc1 | -10.7 | -10.8 |
| C=C(O)Oc1cccc(C(=O)OCS(C)(=O)=O)c1 | CC(=O)Oc1cccc(C(=O)OCS(C)(=O)=O)c1 | -24.8 | -25.3 |